Conformers of C(=N\c1ncncn1)/c1ncco1, calculated (gas phase, atoms numbered as in the SMILES, hydrogens last, from a machine-learned potential, ±0.1 kcal/mol)

| conformer | shape | energy above the lowest (kcal/mol) |
| --- | --- | --- |
| 1 | C1-N2-C3-N4 -142°; N2-C1-C9-N10 -178° | 0.00 |
| 2 | C1-N2-C3-N4 -40°; N2-C1-C9-N10 -1° | 2.34 |